**Tautomeric equilibria (calculated, isolated molecules, 298.15 K, ±1.9 kJ/mol)**

{"tautomer_a": "CC(O)=NCC=CC#N", "tautomer_b": "CC(=O)NCC=CC#N", "delta_h_a_to_b_kj_per_mol": -51.8, "delta_g_a_to_b_kj_per_mol": -54.6, "b_at_equilibrium": ">99"}
{"tautomer_a": "C=C(O)NCC=CC#N", "tautomer_b": "CC(=O)NCC=CC#N", "delta_h_a_to_b_kj_per_mol": -101.5, "delta_g_a_to_b_kj_per_mol": -105.4, "b_at_equilibrium": ">99"}
{"tautomer_a": "CC(O)=NCC=CC(C)(C)C", "tautomer_b": "CC(=O)NCC=CC(C)(C)C", "delta_h_a_to_b_kj_per_mol": -53.5, "delta_g_a_to_b_kj_per_mol": -55.9, "b_at_equilibrium": ">99"}
{"tautomer_a": "C=C(O)NCC=CC(C)(C)C", "tautomer_b": "CC(=O)NCC=CC(C)(C)C", "delta_h_a_to_b_kj_per_mol": -101.1, "delta_g_a_to_b_kj_per_mol": -104.2, "b_at_equilibrium": ">99"}
{"tautomer_a": "CC(O)=NCC=CC(C)C", "tautomer_b": "CC(=O)NCC=CC(C)C", "delta_h_a_to_b_kj_per_mol": -54.5, "delta_g_a_to_b_kj_per_mol": -57.1, "b_at_equilibrium": ">99"}
{"tautomer_a": "C=C(O)NCC=CC(C)C", "tautomer_b": "CC(=O)NCC=CC(C)C", "delta_h_a_to_b_kj_per_mol": -101.1, "delta_g_a_to_b_kj_per_mol": -104.4, "b_at_equilibrium": ">99"}
{"tautomer_a": "CC(O)=NCC=CC(F)(F)F", "tautomer_b": "CC(=O)NCC=CC(F)(F)F", "delta_h_a_to_b_kj_per_mol": -55.6, "delta_g_a_to_b_kj_per_mol": -58.3, "b_at_equilibrium": ">99"}
{"tautomer_a": "C=C(O)NCC=CC(F)(F)F", "tautomer_b": "CC(=O)NCC=CC(F)(F)F", "delta_h_a_to_b_kj_per_mol": -101.4, "delta_g_a_to_b_kj_per_mol": -104.8, "b_at_equilibrium": ">99"}
{"tautomer_a": "C=C(O)NCC=CC(N)=O", "tautomer_b": "CC(=O)NCC=CC(N)=O", "delta_h_a_to_b_kj_per_mol": -107.8, "delta_g_a_to_b_kj_per_mol": -106.3, "b_at_equilibrium": ">99"}
{"tautomer_a": "C=C(O)NCC=CC(=N)O", "tautomer_b": "CC(=O)NCC=CC(N)=O", "delta_h_a_to_b_kj_per_mol": -153.7, "delta_g_a_to_b_kj_per_mol": -154.4, "b_at_equilibrium": ">99"}
{"tautomer_a": "CC(O)=NCC=CC(=N)O", "tautomer_b": "CC(=O)NCC=CC(N)=O", "delta_h_a_to_b_kj_per_mol": -101.8, "delta_g_a_to_b_kj_per_mol": -101.0, "b_at_equilibrium": ">99"}
{"tautomer_a": "CC(=O)NCC=CC(=N)O", "tautomer_b": "CC(=O)NCC=CC(N)=O", "delta_h_a_to_b_kj_per_mol": -52.7, "delta_g_a_to_b_kj_per_mol": -49.2, "b_at_equilibrium": ">99"}
{"tautomer_a": "CC(O)=NCC=CC1CC1", "tautomer_b": "CC(=O)NCC=CC1CC1", "delta_h_a_to_b_kj_per_mol": -54.2, "delta_g_a_to_b_kj_per_mol": -56.3, "b_at_equilibrium": ">99"}
{"tautomer_a": "C=C(O)NCC=CC1CC1", "tautomer_b": "CC(=O)NCC=CC1CC1", "delta_h_a_to_b_kj_per_mol": -103.6, "delta_g_a_to_b_kj_per_mol": -107.2, "b_at_equilibrium": ">99"}